**Calculated enthalpies of homolysis (gas phase, 298.15 K, some bonds left out, machine-learned potential, ±2 kJ/mol)**

CP(C)CC(=O)C=[N+]=[N-]

bond	radicals formed	enthalpy of homolysis (kJ/mol)
C-H	CP(C)CC(=O)[C]=[N+]=[N-] + hydrogen atom ([H])	440.3
C-H	[CH2]P(C)CC(=O)C=[N+]=[N-] + hydrogen atom ([H])	410.2
C-H	CP(C)[CH]C(=O)C=[N+]=[N-] + hydrogen atom ([H])	373.8
C-C	CP(C)C[C]=O + [CH]=[N+]=[N-]	371.6
C-C	[CH2]P(C)C + [N-]=[N+]=C[C]=O	334.4
C-P	methyl radical ([CH3]) + C[P]CC(=O)C=[N+]=[N-]	309.3
C-P	C[P]C + [CH2]C(=O)C=[N+]=[N-]	290.3

N#Cc1cc2ccccc2o1

bond	radicals formed	enthalpy of homolysis (kJ/mol)
C-C	[C]#N + [c]1cc2ccccc2o1	575.7
C-H	N#Cc1[c]c2ccccc2o1 + hydrogen atom ([H])	506.8
C-H	N#Cc1cc2ccc[c]c2o1 + hydrogen atom ([H])	483.7
C-H	N#Cc1cc2[c]cccc2o1 + hydrogen atom ([H])	476.7
C-H	N#Cc1cc2c[c]ccc2o1 + hydrogen atom ([H])	475.1
C-H	N#Cc1cc2cc[c]cc2o1 + hydrogen atom ([H])	474.1

CS(=O)(=O)CC=CC(=O)CC=O

bond	radicals formed	enthalpy of homolysis (kJ/mol)
C-H	CS(=O)(=O)CC=[C]C(=O)CC=O + hydrogen atom ([H])	455.5
C-H	CS(=O)(=O)C[C]=CC(=O)CC=O + hydrogen atom ([H])	455.4
C-H	[CH2]S(=O)(=O)CC=CC(=O)CC=O + hydrogen atom ([H])	441.6
C-C	[CH2]S(C)(=O)=O + [CH]=CC(=O)CC=O	440.1
C-C	[CH]=CCS(C)(=O)=O + O=[C]CC=O	408.9
C-H	CS(=O)(=O)CC=CC(=O)[CH]C=O + hydrogen atom ([H])	380.7
C-H	CS(=O)(=O)CC=CC(=O)C[C]=O + hydrogen atom ([H])	375.3
C-H	CS(=O)(=O)[CH]C=CC(=O)CC=O + hydrogen atom ([H])	367.6
C-C	CS(=O)(=O)CC=C[C]=O + [CH2]C=O	321.3
C-C	[CH2]C(=O)C=CCS(C)(=O)=O + formyl radical ([CH]=O)	319.6
C-S	methyl radical ([CH3]) + O=CCC(=O)C=CC[S](=O)=O	309.3
C-S	C[S](=O)=O + [CH2]C=CC(=O)CC=O	230.5

CC(=O)Oc1cc(C(=O)O)cc(C(N)=O)n1

bond	radicals formed	enthalpy of homolysis (kJ/mol)
C-H	CC(=O)Oc1cc(C(=O)O)[c]c(C(N)=O)n1 + hydrogen atom ([H])	493.1
C-H	CC(=O)Oc1[c]c(C(=O)O)cc(C(N)=O)n1 + hydrogen atom ([H])	488.9
N-H	CC(=O)Oc1cc(C(=O)O)cc(C([NH])=O)n1 + hydrogen atom ([H])	487.9
O-H	CC(=O)Oc1cc(C([O])=O)cc(C(N)=O)n1 + hydrogen atom ([H])	464.6
C-O	CC(=O)Oc1cc([C]=O)cc(C(N)=O)n1 + hydroxyl radical ([OH])	463.5
C-N	CC(=O)Oc1cc(C(=O)O)cc([C]=O)n1 + amino radical ([NH2])	441.2
C-C	CC(=O)Oc1c[c]cc(C(N)=O)n1 + O=[C]O	437.5
C-C	CC(=O)Oc1cc(C(=O)O)c[c]n1 + N[C]=O	420.8
C-O	CC([O])=O + NC(=O)c1cc(C(=O)O)c[c]n1	414.8
C-H	[CH2]C(=O)Oc1cc(C(=O)O)cc(C(N)=O)n1 + hydrogen atom ([H])	412.7
C-C	methyl radical ([CH3]) + NC(=O)c1cc(C(=O)O)cc(O[C]=O)n1	390.3
C-O	acetyl radical (C[C]=O) + NC(=O)c1cc(C(=O)O)cc([O])n1	338.7

COc1cccc(CCCO)c1

bond	radicals formed	enthalpy of homolysis (kJ/mol)
C-H	COc1cc[c]c(CCCO)c1 + hydrogen atom ([H])	474.5
C-H	COc1[c]ccc(CCCO)c1 + hydrogen atom ([H])	472.3
C-H	COc1[c]c(CCCO)ccc1 + hydrogen atom ([H])	470.4
C-H	COc1c[c]cc(CCCO)c1 + hydrogen atom ([H])	470.1
O-H	COc1cccc(CCC[O])c1 + hydrogen atom ([H])	438.1
C-C	COc1c[c]ccc1 + [CH2]CCO	432.6
C-O	methoxy radical (C[O]) + OCCCc1c[c]ccc1	425.2
C-H	COc1cccc(C[CH]CO)c1 + hydrogen atom ([H])	418.2
C-H	[CH2]Oc1cccc(CCCO)c1 + hydrogen atom ([H])	408.0
C-O	[CH2]CCc1cccc(OC)c1 + hydroxyl radical ([OH])	396.9
C-H	COc1cccc(CC[CH]O)c1 + hydrogen atom ([H])	396.3
C-H	COc1cccc([CH]CCO)c1 + hydrogen atom ([H])	366.1
C-C	[CH2]Cc1cccc(OC)c1 + [CH2]O	366.0
C-C	[CH2]c1cccc(OC)c1 + [CH2]CO	326.7
C-O	methyl radical ([CH3]) + [O]c1cccc(CCCO)c1	270.4

CNc1cc(C(C)N2CCC(C(C)(C)C)CC2O)cnn1

bond	radicals formed	enthalpy of homolysis (kJ/mol)
C-H	CNc1[c]c(C(C)N2CCC(C(C)(C)C)CC2O)cnn1 + hydrogen atom ([H])	463.9
C-H	CNc1cc(C(C)N2CCC(C(C)(C)C)CC2O)[c]nn1 + hydrogen atom ([H])	459.1
O-H	CNc1cc(C(C)N2CCC(C(C)(C)C)CC2[O])cnn1 + hydrogen atom ([H])	442.7
C-N	C[NH] + CC(c1c[c]nnc1)N1CCC(C(C)(C)C)CC1O	432.2
C-H	[CH2]C(c1cnnc(NC)c1)N1CCC(C(C)(C)C)CC1O + hydrogen atom ([H])	427.4
C-H	CNc1cc(C(C)N2CCC(C(C)(C)C)[CH]C2O)cnn1 + hydrogen atom ([H])	423.2
C-H	CNc1cc(C(C)N2C[CH]C(C(C)(C)C)CC2O)cnn1 + hydrogen atom ([H])	419.7
C-H	CNc1cc(C(C)N2CC[C](C(C)(C)C)CC2O)cnn1 + hydrogen atom ([H])	407.4
N-H	C[N]c1cc(C(C)N2CCC(C(C)(C)C)CC2O)cnn1 + hydrogen atom ([H])	393.2
C-C	CNc1c[c]cnn1 + C[CH]N1CCC(C(C)(C)C)CC1O	392.6
C-O	CNc1cc(C(C)N2[CH]CC(C(C)(C)C)CC2)cnn1 + hydroxyl radical ([OH])	391.1
C-H	CNc1cc(C(C)N2CCC(C(C)(C)C)C[C]2O)cnn1 + hydrogen atom ([H])	390.0
C-H	CNc1cc(C(C)N2[CH]CC(C(C)(C)C)CC2O)cnn1 + hydrogen atom ([H])	387.8
C-H	[CH2]Nc1cc(C(C)N2CCC(C(C)(C)C)CC2O)cnn1 + hydrogen atom ([H])	387.0
C-C	CNc1cc(C(C)N2CCC([C](C)C)CC2O)cnn1 + methyl radical ([CH3])	361.7
C-C	CNc1cc(C(C)N2CC[CH]CC2O)cnn1 + tert-butyl radical (C[C](C)C)	352.4
C-H	CNc1cc([C](C)N2CCC(C(C)(C)C)CC2O)cnn1 + hydrogen atom ([H])	347.8
C-N	methyl radical ([CH3]) + CC(c1cnnc([NH])c1)N1CCC(C(C)(C)C)CC1O	326.5
C-C	CNc1cc([CH]N2CCC(C(C)(C)C)CC2O)cnn1 + methyl radical ([CH3])	301.2
C-N	C[CH]c1cnnc(NC)c1 + CC(C)(C)C1CC[N]C(O)C1	283.3

CCN1CCC(Br)CC1=O

bond	radicals formed	enthalpy of homolysis (kJ/mol)
C-H	[CH2]CN1CCC(Br)CC1=O + hydrogen atom ([H])	427.6
C-H	CCN1CC[C](Br)CC1=O + hydrogen atom ([H])	409.0
C-H	CCN1C[CH]C(Br)CC1=O + hydrogen atom ([H])	405.4
C-H	C[CH]N1CCC(Br)CC1=O + hydrogen atom ([H])	396.0
C-N	ethyl radical ([CH2]C) + O=C1CC(Br)CC[N]1	392.5
C-H	CCN1CCC(Br)[CH]C1=O + hydrogen atom ([H])	387.2
C-H	CCN1[CH]CC(Br)CC1=O + hydrogen atom ([H])	380.0
C-C	methyl radical ([CH3]) + [CH2]N1CCC(Br)CC1=O	350.8
C-Br	CCN1CC[CH]CC1=O + bromine atom ([Br])	297.2

C=C=CBr

bond	radicals formed	enthalpy of homolysis (kJ/mol)
C-H	C=C=[C]Br + hydrogen atom ([H])	396.2
C-H	[CH]=C=CBr + hydrogen atom ([H])	373.1
C-Br	[CH]=C=C + bromine atom ([Br])	239.8